## Computed electron affinities of radicals (isolated molecules, 298.15 K, ±0.02 eV)

radical: anion, electron affinity (eV)
CO[CH]C(=O)OCC=O: CO[CH-]C(=O)OCC=O, 1.791
COCC(=O)O[CH]C=O: COCC(=O)O[CH-]C=O, 2.111
CO[CH]C(=O)OCCCl: CO[CH-]C(=O)OCCCl, 1.654
CO[CH]C(=O)OCCN: CO[CH-]C(=O)OCCN, 1.505
COCC(=O)OCC[NH]: COCC(=O)OCC[NH-], 1.147
CO[CH]C(=O)OCCO: CO[CH-]C(=O)OCCO, 1.809
COCC(=O)OCC[O]: COCC(=O)OCC[O-], 2.373
CO[CH]C(=O)OCCc1ccccc1: CO[CH-]C(=O)OCCc1ccccc1, 1.502
CO[CH]C(=O)OCF: CO[CH-]C(=O)OCF, 1.724
CO[CH]C(=O)OCNC(C)=O: CO[CH-]C(=O)OCNC(C)=O, 1.787
COCC(=O)OC[N]C(C)=O: COCC(=O)OC[N-]C(C)=O, 3.201
[CH2]C(=O)NCOC(=O)COC: [CH2-]C(=O)NCOC(=O)COC, 1.962
CO[CH]C(=O)OCS(C)(=O)=O: CO[CH-]C(=O)OCS(C)(=O)=O, 2.144
COCC(=O)O[CH]S(C)(=O)=O: COCC(=O)O[CH-]S(C)(=O)=O, 2.282
[CH2]S(=O)(=O)COC(=O)COC: [CH2-]S(=O)(=O)COC(=O)COC, 2.628
CO[CH]C(=O)OC[N+](=O)[O-]: CO[CH-]C(=O)OC[N+](=O)[O-], 2.005
CO[CH]C(=O)OCc1ccc(C#N)cc1: CO[CH-]C(=O)OCc1ccc(C#N)cc1, 1.810
CO[CH]C(=O)OCc1ccncc1: CO[CH-]C(=O)OCc1ccncc1, 1.686
COC[CH]C(=O)OCBr: COC[CH-]C(=O)OCBr, 2.520